Reaction enthalpies from bond strengths, calculated (isolated molecules, 298.15 K, bond dissociation enthalpies in kJ/mol, ±1.8 kJ/mol):

C=CC=CCCl + ammonia (N) → NCCl + 1,3-butadiene (C=CC=C): ΔH 27.7 kJ/mol
  broken: C-C in C=CC=CCCl 419.2, N-H in ammonia (N) 448.6
  formed: C-N in NCCl 372.5, C-H in 1,3-butadiene (C=CC=C) 467.6

C=CC=CCc1ccccc1 + ammonia (N) → C=CN + allylbenzene (C=CCc1ccccc1): ΔH 42.6 kJ/mol
  broken: C-C in C=CC=CCc1ccccc1 487.6, N-H in ammonia (N) 448.6
  formed: C-N in C=CN 427.3, C-H in allylbenzene (C=CCc1ccccc1) 466.3

C=CC=CN + hydrogen sulfide (S) → NC=CS + ethylene (C=C): ΔH 33.6 kJ/mol
  broken: C-C in C=CC=CN 492.0, S-H in hydrogen sulfide (S) 380.5
  formed: C-S in NC=CS 376.8, C-H in ethylene (C=C) 462.1